Conformers of O=C(c1oncc1Cl)[C@H]1C[C@H]2CCNC[C@H]2O1, calculated (gas phase, atoms numbered as in the SMILES, hydrogens last, machine-learned potential, ±0.004 eV):

conformer,shape,ΔE (eV)
1,O1-C2-C3-O4 179°; O1-C2-C9-C10 -107°; C10 on C11 equatorial; O17 on C16 axial,0.000
2,O1-C2-C3-O4 167°; O1-C2-C9-C10 2°; C10 on C11 equatorial; O17 on C16 axial,0.030
3,O1-C2-C3-O4 -17°; O1-C2-C9-C10 10°; C10 on C11 equatorial; O17 on C16 axial,0.047
4,O1-C2-C3-O4 180°; O1-C2-C9-C10 -102°; C10 on C11 axial; O17 on C16 equatorial,0.053
5,O1-C2-C3-O4 4°; O1-C2-C9-C10 -106°; C10 on C11 equatorial; O17 on C16 axial,0.059